Distorted molecules, calculated positions (bohr) and forces (hartree/bohr, ±0.00018). Atoms in the order of the SMILES, hydrogens last

**N#CNC(=O)N[SiH3]**

Energy above the relaxed shape: 0.0088 hartree

atom x y z Fx Fy Fz
N1 0.512 0.819 6.196 -0.0191 -0.0171 -0.0271
C2 -0.496 -0.375 4.608 0.0245 0.0193 0.0354
N3 -1.436 -1.806 2.760 0.0096 0.0231 0.0202
C4 -1.034 -1.234 0.282 -0.0051 -0.0387 -0.0792
O5 -1.999 -2.655 -1.381 0.0211 0.0411 0.0393
N6 0.611 0.694 -0.345 -0.0252 -0.0176 0.0248
Si7 1.106 1.364 -3.523 0.0081 0.0033 -0.0055
H8 -2.606 -3.172 3.248 -0.0132 -0.0158 -0.0039
H9 1.213 1.719 1.145 0.0045 0.0047 -0.0042
H10 2.777 3.604 -3.435 -0.0011 -0.0023 -0.0001
H11 2.407 -0.767 -4.741 -0.0012 0.0007 0.0001
H12 -1.226 2.018 -4.851 -0.0029 -0.0007 0.0002

**[SiH3]/C=C/C=C/Cc1ccccc1**

Energy above the relaxed shape: 0.0098 hartree

atom x y z Fx Fy Fz
Si1 -1.228 6.089 -7.108 0.0003 -0.0055 -0.0141
C2 -1.080 4.021 -4.360 -0.0001 -0.0253 0.0273
C3 0.806 2.312 -3.874 -0.0050 0.0223 -0.0375
C4 0.894 0.606 -1.794 0.0504 -0.0328 0.0005
C5 2.890 -1.073 -1.487 -0.0355 0.0263 0.0018
C6 3.180 -2.857 0.721 -0.0020 0.0115 -0.0007
C7 1.098 -2.688 2.638 -0.0109 0.0003 0.0158
C8 -1.065 -4.210 2.443 0.0189 0.0018 -0.0228
C9 -2.997 -3.990 4.118 -0.0333 -0.0082 0.0239
C10 -2.873 -2.331 6.196 -0.0061 -0.0117 -0.0137
C11 -0.765 -0.877 6.487 0.0200 0.0100 -0.0116
C12 1.178 -1.034 4.702 0.0165 0.0008 -0.0126
H13 -3.531 5.561 -8.644 0.0031 0.0018 0.0032
H14 1.020 5.613 -8.700 -0.0003 -0.0004 0.0002
H15 -1.214 8.741 -6.409 -0.0017 0.0092 0.0029
H16 -2.662 3.950 -2.987 0.0088 0.0052 -0.0080
H17 2.324 2.186 -5.319 -0.0064 -0.0001 0.0140
H18 -0.566 0.709 -0.439 -0.0146 -0.0009 0.0142
H19 4.376 -1.065 -2.896 0.0002 -0.0011 -0.0002
H20 4.997 -2.470 1.622 0.0003 -0.0011 0.0001
H21 3.257 -4.771 0.015 0.0025 -0.0077 -0.0030
H22 -1.225 -5.488 0.844 -0.0002 -0.0003 0.0029
H23 -4.680 -5.201 3.895 0.0101 0.0087 0.0011
H24 -4.402 -2.135 7.503 -0.0073 -0.0033 0.0037
H25 -0.581 0.484 7.975 -0.0013 0.0022 0.0069
H26 2.853 0.170 4.808 -0.0063 -0.0015 0.0057